## Enthalpies of isomers (calculated, isolated molecules, 298.15 K, from a machine-learned potential, ±0.5 kcal/mol)

### C9H13O4P

isomer: relative enthalpy (kcal/mol)
- CO[P@@](=O)(O)OCc1ccc(C)cc1: 0.0
- CO[P@@](=O)(O)OCCc1ccccc1: 0.6
- CP(C)COC(=O)OCc1ccco1: 93.5

### C8H7FS

- CC(=S)c1ccc(F)cc1: 0.0
- CC#Cc1ccc(CF)s1: 34.6

### C15H28FNO3S

- CS(=O)(=O)[C@@H]1CC[C@H]([C@@H](O)F)[C@@H]1CCCN1CCCCC1: 0.0
- CS(=O)(=O)[C@@H]1CC[C@@H]([C@H](O)F)[C@H]1CCCN1CCCCC1: 1.2
- CS(=O)(=O)[C@@H]1CC[C@@H]([C@@H](O)F)[C@H]1CCCN1CCCCC1: 2.9
- CS(=O)(=O)[C@@H]1CC[C@@H]([C@@H](O)F)[C@@H]1CCCN1CCCCC1: 3.1